## Electron affinities of radicals (calculated, isolated molecules, 298.15 K, machine-learned potential, ±2 kJ/mol)

radical	anion	electron affinity (kJ/mol)
NCC(CB([O])O)c1ccncc1	NCC(CB([O-])O)c1ccncc1	332.4